## Computed conformers of C#Cc1cc(CO)oc1C#N (isolated molecules, atoms numbered as in the SMILES, hydrogens last, ±0.004 eV)

{"conformer": "1", "shape": "C4-C5-C6-O7 109°; C5-C6-O7-H16 65°", "delta_e_ev": 0.000}
{"conformer": "2", "shape": "C4-C5-C6-O7 110°; C5-C6-O7-H16 -60°", "delta_e_ev": 0.021}
{"conformer": "3", "shape": "C4-C5-C6-O7 0°; C5-C6-O7-H16 -179°", "delta_e_ev": 0.032}